# Conformers (computed, gas phase, atoms numbered as in the SMILES, hydrogens last, ±0.1 kcal/mol)

## COc1nn[nH]c1CC(=O)[C@@H]1CCCc2cnccc2C1

conformer: shape | relative energy (kcal/mol)
- 1: C1-O2-C3-N4 1°; N6-C7-C8-C9 -41°; C7-C8-C9-O10 47°; C8-C9-C11-C12 -174°; hydrogen bond N6-H···O10 2.28 Å | 0.00
- 2: C1-O2-C3-N4 -2°; N6-C7-C8-C9 -54°; C7-C8-C9-O10 62°; C8-C9-C11-C12 -169° | 0.49
- 3: C1-O2-C3-N4 2°; N6-C7-C8-C9 -22°; C7-C8-C9-O10 15°; C8-C9-C11-C12 -37°; hydrogen bond N6-H···O10 2.14 Å | 1.82
- 4: C1-O2-C3-N4 -1°; N6-C7-C8-C9 -49°; C7-C8-C9-O10 68°; C8-C9-C11-C12 -174° | 2.51
- 5: C1-O2-C3-N4 3°; N6-C7-C8-C9 68°; C7-C8-C9-O10 -98°; C8-C9-C11-C12 37° | 2.79

## COc1nnc(C#C[C@@H](CC(=O)O)B(O)O)o1

- 1: C1-O2-C3-N4 0°; C8-C9-C10-C11 71°; C9-C10-C11-O12 14°; C10-C11-O13-H24 -178°; C8-C9-B14-O15 13° | 0.00
- 2: C1-O2-C3-N4 0°; C8-C9-C10-C11 -163°; C9-C10-C11-O12 -5°; C10-C11-O13-H24 179°; C8-C9-B14-O15 173°; hydrogen bond O15-H···O12 1.91 Å | 1.13
- 3: C1-O2-C3-N4 -1°; C8-C9-C10-C11 -60°; C9-C10-C11-O12 134°; C10-C11-O13-H24 -179°; C8-C9-B14-O15 13° | 2.45
- 4: C1-O2-C3-N4 0°; C8-C9-C10-C11 177°; C9-C10-C11-O12 -10°; C10-C11-O13-H24 179°; C8-C9-B14-O15 -83° | 4.22
- 5: C1-O2-C3-N4 0°; C8-C9-C10-C11 -178°; C9-C10-C11-O12 177°; C10-C11-O13-H24 -180°; C8-C9-B14-O15 -91° | 6.73

## COc1nnc(C#N)n1C(F)(F)NC(=O)[C@@H]1CCCc2ocnc21

- 1: C1-O2-C3-N4 -3°; C6-N9-C10-F11 -74°; N9-C10-N13-C14 50°; C10-N13-C14-O15 3°; N13-C14-C16-C17 162°; hydrogen bond N13-H···N23 2.05 Å | 0.00
- 2: C1-O2-C3-N4 -2°; C6-N9-C10-F11 146°; N9-C10-N13-C14 61°; C10-N13-C14-O15 -1°; N13-C14-C16-C17 153°; hydrogen bond N13-H···N23 1.91 Å | 0.56
- 3: C1-O2-C3-N4 0°; C6-N9-C10-F11 -143°; N9-C10-N13-C14 -65°; C10-N13-C14-O15 7°; N13-C14-C16-C17 164°; hydrogen bond N13-H···N23 1.96 Å | 1.36
- 4: C1-O2-C3-N4 1°; C6-N9-C10-F11 -24°; N9-C10-N13-C14 49°; C10-N13-C14-O15 12°; N13-C14-C16-C17 166°; hydrogen bond N13-H···N23 1.97 Å | 2.27

## COc1nnc(C(C)(C)C)c([C@@H](c2nncs2)[C@H](C)O)c1N(C)C

- 1: C1-O2-C3-N4 -1°; N5-C6-C7-C8 1°; C6-C11-C12-C13 109°; C11-C12-C13-N14 -23°; C11-C12-C18-C19 42° | 0.00
- 2: C1-O2-C3-N4 1°; N5-C6-C7-C8 -1°; C6-C11-C12-C13 118°; C11-C12-C13-N14 137°; C11-C12-C18-C19 156° | 1.08
- 3: C1-O2-C3-N4 0°; N5-C6-C7-C8 -124°; C6-C11-C12-C13 128°; C11-C12-C13-N14 129°; C11-C12-C18-C19 -64°; hydrogen bond O20-H···N14 2.20 Å | 3.78
- 4: C1-O2-C3-N4 0°; N5-C6-C7-C8 2°; C6-C11-C12-C13 97°; C11-C12-C13-N14 -171°; C11-C12-C18-C19 49° | 3.85

## COc1nnc([C@@H](Cl)NB(O)O)[nH]1

- 1: C1-O2-C3-N4 0°; N5-C6-C7-Cl8 128°; C6-C7-N9-B10 169°; C7-N9-B10-O11 -173°; N9-B10-O11-H19 -177° | 0.00
- 2: C1-O2-C3-N4 -2°; N5-C6-C7-Cl8 140°; C6-C7-N9-B10 147°; C7-N9-B10-O11 -3°; N9-B10-O11-H19 -178° | 0.44
- 3: C1-O2-C3-N4 -1°; N5-C6-C7-Cl8 137°; C6-C7-N9-B10 147°; C7-N9-B10-O11 176°; N9-B10-O11-H19 179° | 1.31
- 4: C1-O2-C3-N4 0°; N5-C6-C7-Cl8 102°; C6-C7-N9-B10 58°; C7-N9-B10-O11 172°; N9-B10-O11-H19 179° | 4.51

## COc1nnc([C@@H](NC(=O)[C@]2(C)CCCS2)OC(F)(F)F)o1

- 1: C1-O2-C3-N4 0°; N5-C6-C7-N8 -7°; C6-C7-N8-C9 -137°; C7-N8-C9-O10 1°; N8-C9-C11-C12 -147° | 0.00
- 2: C1-O2-C3-N4 0°; N5-C6-C7-N8 126°; C6-C7-N8-C9 -135°; C7-N8-C9-O10 2°; N8-C9-C11-C12 -107° | 0.13
- 3: C1-O2-C3-N4 -1°; N5-C6-C7-N8 3°; C6-C7-N8-C9 -147°; C7-N8-C9-O10 -1°; N8-C9-C11-C12 -106° | 0.34
- 4: C1-O2-C3-N4 0°; N5-C6-C7-N8 -13°; C6-C7-N8-C9 -150°; C7-N8-C9-O10 5°; N8-C9-C11-C12 -145° | 1.44
- 5: C1-O2-C3-N4 0°; N5-C6-C7-N8 141°; C6-C7-N8-C9 -150°; C7-N8-C9-O10 8°; N8-C9-C11-C12 -114° | 1.68